Conformers (computed, isolated molecules, atoms numbered as in the SMILES, hydrogens last, ±0.1 kcal/mol)

**O=CC/N=C/Cc1ccccc1**

conformer  shape                                                                      relative energy (kcal/mol)
1          O1-C2-C3-N4 150°; C2-C3-N4-C5 -129°; N4-C5-C6-C7 115°; C5-C6-C7-C8 -74°    0.00
2          O1-C2-C3-N4 154°; C2-C3-N4-C5 -129°; N4-C5-C6-C7 -118°; C5-C6-C7-C8 65°    0.01
3          O1-C2-C3-N4 151°; C2-C3-N4-C5 -128°; N4-C5-C6-C7 -117°; C5-C6-C7-C8 -106°  0.01

**O=CC/N=C\Cc1ccccc1**

conformer  shape                                                                    relative energy (kcal/mol)
1          O1-C2-C3-N4 -15°; C2-C3-N4-C5 70°; N4-C5-C6-C7 134°; C5-C6-C7-C8 112°    0.00
2          O1-C2-C3-N4 155°; C2-C3-N4-C5 -160°; N4-C5-C6-C7 127°; C5-C6-C7-C8 -73°  0.25
3          O1-C2-C3-N4 -128°; C2-C3-N4-C5 88°; N4-C5-C6-C7 -123°; C5-C6-C7-C8 -84°  0.28
4          O1-C2-C3-N4 -126°; C2-C3-N4-C5 90°; N4-C5-C6-C7 -121°; C5-C6-C7-C8 97°   0.29